**Bond strengths, computed (gas phase, 298.15 K, from a machine-learned potential, ±0.02 eV)**

CC(=S)OCC(C)C

| bond | radicals formed | bond dissociation enthalpy (eV) |
| --- | --- | --- |
| C-C | [CH3] + CC(C)CO[C]=S | 3.901 |
| C-O | C[C]=S + CC(C)C[O] | 4.142 |
| C-O | CC([O])=S + [CH2]C(C)C | 2.839 |
| C-C | [CH2]OC(C)=S + C[CH]C | 3.842 |
| C-C | C[CH]COC(C)=S + [CH3] | 3.871 |
| C-H | [CH2]C(=S)OCC(C)C + [H] | 3.971 |
| C-H | CC(=S)O[CH]C(C)C + [H] | 4.262 |
| C-H | C[C](C)COC(C)=S + [H] | 4.223 |
| C-H | [CH2]C(C)COC(C)=S + [H] | 4.427 |

CC(=S)OCC(N)=O

| bond | radicals formed | bond dissociation enthalpy (eV) |
| --- | --- | --- |
| C-C | [CH3] + NC(=O)CO[C]=S | 3.935 |
| C-O | C[C]=S + NC(=O)C[O] | 4.037 |
| C-O | CC([O])=S + [CH2]C(N)=O | 2.588 |
| C-C | [CH2]OC(C)=S + N[C]=O | 3.707 |
| C-N | CC(=S)OC[C]=O + [NH2] | 4.347 |
| C-H | [CH2]C(=S)OCC(N)=O + [H] | 3.961 |
| C-H | CC(=S)O[CH]C(N)=O + [H] | 4.043 |
| N-H | CC(=S)OCC([NH])=O + [H] | 4.874 |

CC(=S)OCC1CCC1

| bond | radicals formed | bond dissociation enthalpy (eV) |
| --- | --- | --- |
| C-C | [CH3] + S=[C]OCC1CCC1 | 3.898 |
| C-O | C[C]=S + [O]CC1CCC1 | 4.128 |
| C-O | CC([O])=S + [CH2]C1CCC1 | 2.778 |
| C-C | [CH2]OC(C)=S + [CH]1CCC1 | 3.933 |
| C-H | [CH2]C(=S)OCC1CCC1 + [H] | 3.970 |
| C-H | CC(=S)O[CH]C1CCC1 + [H] | 4.184 |
| C-H | CC(=S)OC[C]1CCC1 + [H] | 4.296 |
| C-H | CC(=S)OCC1[CH]CC1 + [H] | 4.353 |
| C-H | CC(=S)OCC1C[CH]C1 + [H] | 4.340 |

CC(=S)OCC1CO1

| bond | radicals formed | bond dissociation enthalpy (eV) |
| --- | --- | --- |
| C-C | [CH3] + S=[C]OCC1CO1 | 3.936 |
| C-O | C[C]=S + [O]CC1CO1 | 4.146 |
| C-O | CC([O])=S + [CH2]C1CO1 | 2.649 |
| C-C | [CH2]OC(C)=S + [CH]1CO1 | 4.110 |
| C-H | [CH2]C(=S)OCC1CO1 + [H] | 3.972 |
| C-H | CC(=S)O[CH]C1CO1 + [H] | 4.167 |
| C-H | CC(=S)OC[C]1CO1 + [H] | 4.490 |
| C-H | CC(=S)OCC1[CH]O1 + [H] | 4.503 |

CC(=S)OCCC#N

| bond | radicals formed | bond dissociation enthalpy (eV) |
| --- | --- | --- |
| C-C | [CH3] + N#CCCO[C]=S | 3.963 |
| C-O | C[C]=S + N#CCC[O] | 4.118 |
| C-O | CC([O])=S + [CH2]CC#N | 2.783 |
| C-C | [CH2]OC(C)=S + [CH2]C#N | 3.541 |
| C-C | [CH2]COC(C)=S + [C]#N | 5.202 |
| C-H | [CH2]C(=S)OCCC#N + [H] | 3.965 |
| C-H | CC(=S)O[CH]CC#N + [H] | 4.300 |
| C-H | CC(=S)OC[CH]C#N + [H] | 4.072 |

CC(=S)OCCC(=O)O

| bond | radicals formed | bond dissociation enthalpy (eV) |
| --- | --- | --- |
| C-C | [CH3] + O=C(O)CCO[C]=S | 3.930 |
| C-O | C[C]=S + [O]CCC(=O)O | 4.145 |
| C-O | CC([O])=S + [CH2]CC(=O)O | 2.783 |
| C-C | [CH2]OC(C)=S + [CH2]C(=O)O | 3.713 |
| C-C | [CH2]COC(C)=S + O=[C]O | 4.038 |
| C-O | CC(=S)OCC[C]=O + [OH] | 4.772 |
| C-H | [CH2]C(=S)OCCC(=O)O + [H] | 3.973 |
| C-H | CC(=S)O[CH]CC(=O)O + [H] | 4.291 |
| C-H | CC(=S)OC[CH]C(=O)O + [H] | 4.179 |
| O-H | CC(=S)OCCC([O])=O + [H] | 4.780 |

CC(=S)OCCCO

| bond | radicals formed | bond dissociation enthalpy (eV) |
| --- | --- | --- |
| C-C | [CH3] + OCCCO[C]=S | 3.980 |
| C-O | C[C]=S + [O]CCCO | 4.185 |
| C-O | CC([O])=S + [CH2]CCO | 2.893 |
| C-C | [CH2]OC(C)=S + [CH2]CO | 3.970 |
| C-C | [CH2]COC(C)=S + [CH2]O | 3.859 |
| C-O | [CH2]CCOC(C)=S + [OH] | 4.162 |
| C-H | [CH2]C(=S)OCCCO + [H] | 4.069 |
| C-H | CC(=S)O[CH]CCO + [H] | 4.291 |
| C-H | CC(=S)OC[CH]CO + [H] | 4.394 |
| C-H | CC(=S)OCC[CH]O + [H] | 4.140 |
| O-H | CC(=S)OCCC[O] + [H] | 4.616 |

CC(=S)OCCCl

| bond | radicals formed | bond dissociation enthalpy (eV) |
| --- | --- | --- |
| C-C | [CH3] + S=[C]OCCCl | 3.942 |
| C-O | C[C]=S + [O]CCCl | 4.110 |
| C-O | CC([O])=S + [CH2]CCl | 2.730 |
| C-C | [CH2]OC(C)=S + [CH2]Cl | 3.784 |
| C-Cl | [CH2]COC(C)=S + [Cl] | 3.645 |
| C-H | [CH2]C(=S)OCCCl + [H] | 3.974 |
| C-H | CC(=S)O[CH]CCl + [H] | 4.185 |
| C-H | CC(=S)OC[CH]Cl + [H] | 4.224 |